# Computed conformers (gas phase, atoms numbered as in the SMILES, hydrogens last, from a machine-learned potential, ±0.4 kJ/mol)

## COC(=O)C[C@@](O)(OC)C(F)(F)F

conformer  shape                                                                                                                     energy above the lowest (kJ/mol)
1          C1-O2-C3-O4 0°; O2-C3-C5-C6 -143°; C3-C5-C6-O7 -59°; C5-C6-O7-H19 44°; C5-C6-O8-C9 -174°; hydrogen bond O7-H···O4 1.88 Å  0.0
2          C1-O2-C3-O4 1°; O2-C3-C5-C6 138°; C3-C5-C6-O7 47°; C5-C6-O7-H19 -27°; C5-C6-O8-C9 -172°; hydrogen bond O7-H···O4 1.84 Å   7.4
3          C1-O2-C3-O4 3°; O2-C3-C5-C6 52°; C3-C5-C6-O7 -71°; C5-C6-O7-H19 45°; C5-C6-O8-C9 -178°                                    10.3
4          C1-O2-C3-O4 1°; O2-C3-C5-C6 -143°; C3-C5-C6-O7 -47°; C5-C6-O7-H19 28°; C5-C6-O8-C9 -67°; hydrogen bond O7-H···O4 1.83 Å   11.5

## CC(=O)O[C@@H](C=O)/C=C/CF

conformer  shape                                                                                        energy above the lowest (kJ/mol)
1          C1-C2-O4-C5 -174°; C2-O4-C5-C6 74°; O4-C5-C6-O7 2°; O4-C5-C8-C9 -1°; C8-C9-C10-F11 1°        0.0
2          C1-C2-O4-C5 -174°; C2-O4-C5-C6 71°; O4-C5-C6-O7 7°; O4-C5-C8-C9 132°; C8-C9-C10-F11 -1°      0.4
3          C1-C2-O4-C5 175°; C2-O4-C5-C6 151°; O4-C5-C6-O7 149°; O4-C5-C8-C9 111°; C8-C9-C10-F11 3°     3.4
4          C1-C2-O4-C5 -173°; C2-O4-C5-C6 74°; O4-C5-C6-O7 0°; O4-C5-C8-C9 0°; C8-C9-C10-F11 123°       3.5
5          C1-C2-O4-C5 -175°; C2-O4-C5-C6 -55°; O4-C5-C6-O7 164°; O4-C5-C8-C9 15°; C8-C9-C10-F11 -124°  5.7

## CC(=O)O[C@@H](C=O)/C=C\CF

conformer  shape                                                                                       energy above the lowest (kJ/mol)
1          C1-C2-O4-C5 -173°; C2-O4-C5-C6 72°; O4-C5-C6-O7 6°; O4-C5-C8-C9 144°; C8-C9-C10-F11 59°     0.0
2          C1-C2-O4-C5 -173°; C2-O4-C5-C6 72°; O4-C5-C6-O7 5°; O4-C5-C8-C9 156°; C8-C9-C10-F11 14°     0.1
3          C1-C2-O4-C5 -175°; C2-O4-C5-C6 71°; O4-C5-C6-O7 10°; O4-C5-C8-C9 -44°; C8-C9-C10-F11 -154°  2.2
4          C1-C2-O4-C5 176°; C2-O4-C5-C6 154°; O4-C5-C6-O7 144°; O4-C5-C8-C9 107°; C8-C9-C10-F11 135°  2.2